**Calculated conformers (gas phase, atoms numbered as in the SMILES, hydrogens last, ±0.4 kJ/mol)**

**OCN(O)c1nsc(F)n1**

conformer: shape, energy above the lowest (kJ/mol)
1: H11-O1-C2-N3 -65°; O1-C2-N3-O4 64°; C2-N3-O4-H14 -133°; C2-N3-C5-N6 135°; hydrogen bond O4-H···N6 1.95 Å, 0.00
2: H11-O1-C2-N3 -71°; O1-C2-N3-O4 -68°; C2-N3-O4-H14 -130°; C2-N3-C5-N6 12°; hydrogen bond O1-H···N6 2.30 Å, 3.82
3: H11-O1-C2-N3 -69°; O1-C2-N3-O4 -77°; C2-N3-O4-H14 108°; C2-N3-C5-N6 145°, 13.56
4: H11-O1-C2-N3 65°; O1-C2-N3-O4 154°; C2-N3-O4-H14 139°; C2-N3-C5-N6 -144°; hydrogen bond O1-H···N10 2.19 Å; hydrogen bond O4-H···N6 1.99 Å, 14.02
5: H11-O1-C2-N3 67°; O1-C2-N3-O4 73°; C2-N3-O4-H14 -112°; C2-N3-C5-N6 16°, 14.08

**OCN(O)c1onc(/C=N\O)c1Br**

1: H14-O1-C2-N3 -66°; O1-C2-N3-O4 60°; C2-N3-O4-H17 122°; C2-N3-C5-O6 -34°; N7-C8-C9-N10 -1°; hydrogen bond O11-H···N7 1.81 Å, 0.00
2: H14-O1-C2-N3 -81°; O1-C2-N3-O4 -61°; C2-N3-O4-H17 55°; C2-N3-C5-O6 13°; N7-C8-C9-N10 -126°, 5.93
3: H14-O1-C2-N3 64°; O1-C2-N3-O4 -59°; C2-N3-O4-H17 -128°; C2-N3-C5-O6 22°; N7-C8-C9-N10 -131°, 6.46
4: H14-O1-C2-N3 72°; O1-C2-N3-O4 72°; C2-N3-O4-H17 -100°; C2-N3-C5-O6 18°; N7-C8-C9-N10 0°; hydrogen bond O11-H···N7 1.81 Å, 7.17
5: H14-O1-C2-N3 66°; O1-C2-N3-O4 -61°; C2-N3-O4-H17 -129°; C2-N3-C5-O6 -166°; N7-C8-C9-N10 -123°, 9.37

**OCN(OCc1ncsn1)[C@H]1C[C@H]2SCC[C@@H]2O1**

1: H19-O1-C2-N3 -41°; O1-C2-N3-O4 -55°; C2-N3-O4-C5 -98°; N3-O4-C5-C6 -76°; O4-C5-C6-N7 -74°; hydrogen bond O1-H···O18 1.97 Å, 0.00
2: H19-O1-C2-N3 53°; O1-C2-N3-O4 -80°; C2-N3-O4-C5 137°; N3-O4-C5-C6 -72°; O4-C5-C6-N7 -32°; hydrogen bond O1-H···N7 1.99 Å, 3.23
3: H19-O1-C2-N3 -66°; O1-C2-N3-O4 60°; C2-N3-O4-C5 123°; N3-O4-C5-C6 177°; O4-C5-C6-N7 75°, 5.12
4: H19-O1-C2-N3 -61°; O1-C2-N3-O4 56°; C2-N3-O4-C5 107°; N3-O4-C5-C6 176°; O4-C5-C6-N7 -77°, 7.85

**OCN(OCc1ncsn1)[C@H]1C[C@@H]2SCC[C@H]2O1**

1: H19-O1-C2-N3 -66°; O1-C2-N3-O4 63°; C2-N3-O4-C5 104°; N3-O4-C5-C6 67°; O4-C5-C6-N7 71°, 0.00
2: H19-O1-C2-N3 -53°; O1-C2-N3-O4 -77°; C2-N3-O4-C5 97°; N3-O4-C5-C6 54°; O4-C5-C6-N7 69°, 1.06
3: H19-O1-C2-N3 -63°; O1-C2-N3-O4 56°; C2-N3-O4-C5 108°; N3-O4-C5-C6 -174°; O4-C5-C6-N7 69°, 5.53
4: H19-O1-C2-N3 56°; O1-C2-N3-O4 -170°; C2-N3-O4-C5 126°; N3-O4-C5-C6 168°; O4-C5-C6-N7 -71°, 6.11
5: H19-O1-C2-N3 56°; O1-C2-N3-O4 -169°; C2-N3-O4-C5 129°; N3-O4-C5-C6 168°; O4-C5-C6-N7 87°, 8.20

**OCN(c1cc[nH]n1)c1nnsc1[C@H](O)[C@H]1[C@H]2N[C@H]2CC[C@H]1NO**

1: H25-O1-C2-N3 -69°; O1-C2-N3-C4 68°; C2-N3-C4-C5 171°; C2-N3-C9-N10 -123°; S12-C13-C14-O15 -141°; hydrogen bond O1-H···N8 2.16 Å; hydrogen bond O15-H···O1 1.86 Å; hydrogen bond N23-H···N18 2.21 Å, 0.00
2: H25-O1-C2-N3 -44°; O1-C2-N3-C4 109°; C2-N3-C4-C5 160°; C2-N3-C9-N10 -109°; S12-C13-C14-O15 24°; hydrogen bond N23-H···N8 2.26 Å; hydrogen bond O24-H···N18 1.83 Å, 6.06
3: H25-O1-C2-N3 67°; O1-C2-N3-C4 73°; C2-N3-C4-C5 -117°; C2-N3-C9-N10 17°; S12-C13-C14-O15 28°; hydrogen bond O1-H···N10 2.17 Å; hydrogen bond O15-H···O24 1.88 Å; hydrogen bond N23-H···N18 2.22 Å, 7.07
4: H25-O1-C2-N3 -59°; O1-C2-N3-C4 -68°; C2-N3-C4-C5 4°; C2-N3-C9-N10 -42°; S12-C13-C14-O15 -176°; hydrogen bond O1-H···N10 2.20 Å; hydrogen bond O15-H···N8 1.84 Å; hydrogen bond N23-H···O15 2.20 Å, 10.71
5: H25-O1-C2-N3 -66°; O1-C2-N3-C4 65°; C2-N3-C4-C5 180°; C2-N3-C9-N10 79°; S12-C13-C14-O15 25°; hydrogen bond O1-H···N8 2.24 Å; hydrogen bond O15-H···N18 2.17 Å; hydrogen bond O24-H···O15 1.97 Å, 14.97

**OCN(c1cc[nH]n1)c1nnsc1[C@H](O)[C@H]1[C@H]2N[C@H]2CC[C@@H]1NO**

1: H25-O1-C2-N3 -59°; O1-C2-N3-C4 -63°; C2-N3-C4-C5 -50°; C2-N3-C9-N10 -40°; S12-C13-C14-O15 10°; hydrogen bond O1-H···N10 2.16 Å; hydrogen bond O15-H···N18 1.94 Å, 0.00
2: H25-O1-C2-N3 -76°; O1-C2-N3-C4 -152°; C2-N3-C4-C5 58°; C2-N3-C9-N10 6°; S12-C13-C14-O15 -2°; hydrogen bond O1-H···N10 2.18 Å; hydrogen bond O15-H···N18 1.90 Å, 6.97
3: H25-O1-C2-N3 68°; O1-C2-N3-C4 75°; C2-N3-C4-C5 -118°; C2-N3-C9-N10 16°; S12-C13-C14-O15 34°; hydrogen bond O1-H···N10 2.18 Å, 17.04
4: H25-O1-C2-N3 -63°; O1-C2-N3-C4 -68°; C2-N3-C4-C5 -6°; C2-N3-C9-N10 -34°; S12-C13-C14-O15 -93°; hydrogen bond O1-H···N10 2.21 Å; hydrogen bond O15-H···N8 1.84 Å, 19.99
5: H25-O1-C2-N3 -171°; O1-C2-N3-C4 -90°; C2-N3-C4-C5 12°; C2-N3-C9-N10 82°; S12-C13-C14-O15 -109°; hydrogen bond O15-H···O1 1.92 Å; hydrogen bond N23-H···N8 2.18 Å, 25.64